# Reaction thermochemistry, computed (gas phase, 298.15 K, machine-learned potential, ±2 kJ/mol)

{"reaction": "CBN(C)C + chlorine (ClCl) → CBN(C)CCl + hydrogen chloride (Cl)", "reaction_enthalpy_kj_per_mol": -129, "gibbs_energy_of_reaction_kj_per_mol": -128}
{"reaction": "CC(C)COC[N+](=O)[O-] + methane (C) → isobutane (CC(C)C) + COC[N+](=O)[O-]", "reaction_enthalpy_kj_per_mol": 35, "gibbs_energy_of_reaction_kj_per_mol": 28}
{"reaction": "NCOP(=O)(O)O + chlorine (ClCl) → NC(Cl)OP(=O)(O)O + hydrogen chloride (Cl)", "reaction_enthalpy_kj_per_mol": -134, "gibbs_energy_of_reaction_kj_per_mol": -130}
{"reaction": "COCC(=S)OC + methane (C) → dimethyl ether (COC) + COC(C)=S", "reaction_enthalpy_kj_per_mol": 8, "gibbs_energy_of_reaction_kj_per_mol": 0}
{"reaction": "methoxymethyloxirane (COCC1CO1) + water (O) → COCC(O)CO", "reaction_enthalpy_kj_per_mol": -104, "gibbs_energy_of_reaction_kj_per_mol": -59}
{"reaction": "CCOCC#N + chlorine (ClCl) → CC(Cl)OCC#N + hydrogen chloride (Cl)", "reaction_enthalpy_kj_per_mol": -141, "gibbs_energy_of_reaction_kj_per_mol": -137}